## Heats of reaction, computed (gas phase, 298.15 K, from a machine-learned potential, ±4 kJ/mol)

reaction: type; reaction enthalpy (kJ/mol); ΔG (kJ/mol)
CC(C)(C)c1ccc2cc(CN)oc2c1 + chlorine (ClCl) ⇌ CC(C)(C)c1ccc2cc(CN)oc2c1Cl + hydrogen chloride (Cl): chlorination of the aromatic ring; -102; -99
CC(C)(C)c1ccc2cc(CN)oc2c1 + chlorine (ClCl) ⇌ CC(C)(C)c1cc2oc(CN)cc2cc1Cl + hydrogen chloride (Cl): chlorination of the aromatic ring; -105; -102
CC(C)(C)c1ccc2cc(CN)oc2c1 + methane (C) ⇌ methylamine (CN) + Cc1cc2ccc(C(C)(C)C)cc2o1: exchange of groups with methane; 16; 7
CC(C)(C)c1ccc2cc(CN)oc2c1 + nitric acid (O[N+](=O)[O-]) ⇌ CC(C)(C)c1ccc2cc(CN)oc2c1[N+](=O)[O-] + water (O): nitration of the aromatic ring with nitric acid; -88; -81
CC(C)(C)c1ccc2cc(CO)oc2c1 + chlorine (ClCl) ⇌ CC(C)(CCl)c1ccc2cc(CO)oc2c1 + hydrogen chloride (Cl): chlorination of a saturated carbon; -119; -116
CC(C)(C)c1ccc2cc(CO)oc2c1 + chlorine (ClCl) ⇌ CC(C)(C)c1cc(Cl)c2cc(CO)oc2c1 + hydrogen chloride (Cl): chlorination of the aromatic ring; -125; -123
CC(C)(C)c1ccc2cc(CO)oc2c1 + chlorine (ClCl) ⇌ CC(C)(C)c1ccc2cc(C(O)Cl)oc2c1 + hydrogen chloride (Cl): chlorination of a saturated carbon; -132; -128
CC(C)(C)c1ccc2cc(CO)oc2c1 + chlorine (ClCl) ⇌ CC(C)(C)c1ccc2cc(CO)oc2c1Cl + hydrogen chloride (Cl): chlorination of the aromatic ring; -102; -98
CC(C)(C)c1ccc2cc(F)oc2c1 + chlorine (ClCl) ⇌ CC(C)(C)c1cc2oc(F)cc2cc1Cl + hydrogen chloride (Cl): chlorination of the aromatic ring; -105; -101
CC(C)(C)c1ccc2cc(F)oc2c1 + methane (C) ⇌ isobutane (CC(C)C) + Cc1ccc2cc(F)oc2c1: exchange of groups with methane; 14; 1
CC(C)(C)c1ccc2cc(F)oc2c1 + nitric acid (O[N+](=O)[O-]) ⇌ CC(C)(C)c1cc([N+](=O)[O-])c2cc(F)oc2c1 + water (O): nitration of the aromatic ring with nitric acid; -129; -123
CC(C)(C)c1ccc2cc(F)oc2c1 + chlorine (ClCl) ⇌ CC(C)(C)c1ccc2cc(F)oc2c1Cl + hydrogen chloride (Cl): chlorination of the aromatic ring; -100; -96
CC(C)(C)c1ccc2cc(S(C)(=O)=O)oc2c1 + nitric acid (O[N+](=O)[O-]) ⇌ CC(C)(C)c1ccc2cc(S(C)(=O)=O)oc2c1[N+](=O)[O-] + water (O): nitration of the aromatic ring with nitric acid; -80; -74
CC(C)(C)c1ccc2cc(S(C)(=O)=O)oc2c1 + methane (C) ⇌ ethane (CC) + CC(C)c1ccc2cc(S(C)(=O)=O)oc2c1: exchange of groups with methane; 16; 9
CC(C)(C)c1ccc2cc(S(C)(=O)=O)oc2c1 + chlorine (ClCl) ⇌ CC(C)(C)c1ccc2cc(S(=O)(=O)CCl)oc2c1 + hydrogen chloride (Cl): chlorination of a saturated carbon; -96; -92
CC(C)(C)c1ccc2cc(S(C)(=O)=O)oc2c1 + nitric acid (O[N+](=O)[O-]) ⇌ CC(C)(C)c1ccc2c([N+](=O)[O-])c(S(C)(=O)=O)oc2c1 + water (O): nitration of the aromatic ring with nitric acid; -88; -80